Calculated reaction enthalpies from bond strengths (gas phase, 298.15 K, bond dissociation enthalpies in kcal/mol, from a machine-learned potential, ±0.5 kcal/mol):

CC(C)(C=O)CC#N + ammonia, N → N#CCN + CC(C)C=O: ΔH 13.9 kcal/mol
  broken: C-C in CC(C)(C=O)CC#N 70.2, N-H in ammonia, N 107.2
  formed: C-N in N#CCN 77.8, C-H in CC(C)C=O 85.7

CC(C)(C=O)CC(F)(F)F + chlorine, ClCl → hydrogen chloride, Cl + CC(C=O)(CCl)CC(F)(F)F: ΔH -27.1 kcal/mol
  broken: H-C in CC(C)(C=O)CC(F)(F)F 101.6, Cl-Cl in chlorine, ClCl 57.8
  formed: H-Cl in hydrogen chloride, Cl 103.0, C-Cl in CC(C=O)(CCl)CC(F)(F)F 83.5

CC(C)(C=O)CC=O + chlorine, ClCl → CC(C)(Cl)CC=O + O=CCl: ΔH -28.5 kcal/mol
  broken: C-C in CC(C)(C=O)CC=O 80.3, Cl-Cl in chlorine, ClCl 57.8
  formed: C-Cl in CC(C)(Cl)CC=O 83.7, C-Cl in O=CCl 82.9